Calculated bond dissociation enthalpy by substituent (gas phase, 298.15 K, ±0.5 kcal/mol)

substituent: molecule | product | bond dissociation enthalpy (kcal/mol)
H: CNC(=O)C(N)S(C)(=O)=O | C[N]C(=O)C(N)S(C)(=O)=O + [H] | 110.9
acetyl: CC(=O)CNC(=O)C(N)S(C)(=O)=O | CC(=O)C[N]C(=O)C(N)S(C)(=O)=O + [H] | 111.6
cyano: CS(=O)(=O)C(N)C(=O)NCC#N | CS(=O)(=O)C(N)C(=O)[N]CC#N + [H] | 112.2
ethynyl: C#CCNC(=O)C(N)S(C)(=O)=O | C#CC[N]C(=O)C(N)S(C)(=O)=O + [H] | 112.6
vinyl: C=CCNC(=O)C(N)S(C)(=O)=O | C=CC[N]C(=O)C(N)S(C)(=O)=O + [H] | 112.7
acetoxy: CC(=O)OCNC(=O)C(N)S(C)(=O)=O | CC(=O)OC[N]C(=O)C(N)S(C)(=O)=O + [H] | 113.0
methoxycarbonyl: COC(=O)CNC(=O)C(N)S(C)(=O)=O | COC(=O)C[N]C(=O)C(N)S(C)(=O)=O + [H] | 115.7
nitro: CS(=O)(=O)C(N)C(=O)NC[N+](=O)[O-] | CS(=O)(=O)C(N)C(=O)[N]C[N+](=O)[O-] + [H] | 116.4